Bond lengths and angles of C=C[C@H](O/C=C\c1ccc([N+](=O)[O-])cc1)[C@H]1CO1, computed (gas phase, atoms numbered as in the SMILES, hydrogens last)

bond	length (Å)
C1=C2	1.330
C2-C3	1.495
C3-O4	1.425
O4-C5	1.355
C5=C6	1.341
C6-C7	1.458
C7:C8	1.404
C8:C9	1.384
C9:C10	1.387
C10-N11	1.464
N11=O12	1.223
N11-O13	1.223
C10:C14	1.386
C14:C15	1.386
C3-C16	1.513
C16-C17	1.460
C17-O18	1.435
C15:C7	1.404
O18-C16	1.422

angle	value (degrees)
C1-C2-C3	123.3
C2-C3-O4	107.3
C2-C3-C16	110.4
O4-C3-C16	110.9
C3-O4-C5	116.1
O4-C5-C6	123.4
C5-C6-C7	129.1
C6-C7-C8	117.9
C6-C7-C15	123.9
C8-C7-C15	118.2
C7-C8-C9	121.6
C8-C9-C10	118.4
C9-C10-N11	119.0
C9-C10-C14	121.9